# Acidities, calculated (gas phase, 298.15 K, ±2 kJ/mol)

## C=CC(OC=CCC(C)=O)C(=C)C

ion formed	atom	deprotonation enthalpy (kJ/mol)
C=CC(OC=C[CH-]C(C)=O)C(=C)C	C	1494
C=CC(OC=CCC([CH2-])=O)C(=C)C	C	1529

## COCC=CC(=O)CNC(C)=O

ion formed	atom	deprotonation enthalpy (kJ/mol)
COCC=CC(=O)[CH-]NC(C)=O	C	1455
COCC=CC(=O)C[N-]C(C)=O	N	1469
[CH2-]C(=O)NCC(=O)C=CCOC	C	1558

## CC(=O)ON1CCC(N)CC1

ion formed	atom	deprotonation enthalpy (kJ/mol)
[CH2-]C(=O)ON1CCC(N)CC1	C	1546
CC(=O)ON1CCC([NH-])CC1	N	1614